Proton affinities (calculated, gas phase, 298.15 K, machine-learned potential, ±0.5 kcal/mol)

CC(=O)NC#CCCN

ion formed: atom | proton affinity (kcal/mol)
CC(=O)NC#CCC[NH3+]: N | 234.8

CC(=O)NC#CCc1ccco1

CC(=[OH+])NC#CCc1ccco1: O | 214.1

CC(=O)NCC#CCO

CC(=[OH+])NCC#CCO: O | 215.9

CC(=O)OC#CCc1ccncc1

CC(=O)OC#CCc1cc[nH+]cc1: N | 230.7
CC(=[OH+])OC#CCc1ccncc1: O | 189.0